# Conformers, calculated (gas phase, atoms numbered as in the SMILES, hydrogens last, ±0.1 kcal/mol)

## C=CCC(=O)/C=C/CS

conformer: shape, energy above the lowest (kcal/mol)
- 1: C1-C2-C3-C4 124°; C2-C3-C4-O5 94°; C3-C4-C6-C7 2°; C6-C7-C8-S9 117°; C7-C8-S9-H19 -59°, 0.00
- 2: C1-C2-C3-C4 -121°; C2-C3-C4-O5 -92°; C3-C4-C6-C7 2°; C6-C7-C8-S9 118°; C7-C8-S9-H19 -57°, 0.02
- 3: C1-C2-C3-C4 128°; C2-C3-C4-O5 6°; C3-C4-C6-C7 -2°; C6-C7-C8-S9 116°; C7-C8-S9-H19 -59°, 0.03
- 4: C1-C2-C3-C4 115°; C2-C3-C4-O5 107°; C3-C4-C6-C7 178°; C6-C7-C8-S9 114°; C7-C8-S9-H19 -57°, 0.29
- 5: C1-C2-C3-C4 117°; C2-C3-C4-O5 110°; C3-C4-C6-C7 180°; C6-C7-C8-S9 -118°; C7-C8-S9-H19 59°, 0.32

19
C=CCC(=O)/C=C/CS conformer 1, 0.00 kcal/mol
C 1.768 1.864 1.139
C 1.588 0.634 1.617
C 0.246 0.006 1.860
C 0.125 -1.306 1.103
O 0.405 -2.358 1.648
C -0.295 -1.304 -0.314
C -0.557 -0.206 -1.031
C -0.977 -0.244 -2.458
S -2.647 0.448 -2.680
H 0.928 2.500 0.892
H 2.758 2.269 0.993
H 2.448 0.020 1.860
H -0.548 0.700 1.585
H 0.141 -0.246 2.915
H -0.360 -2.289 -0.763
H -0.486 0.777 -0.581
H -0.933 -1.253 -2.860
H -0.340 0.398 -3.066
H -3.264 -0.410 -1.860

19
C=CCC(=O)/C=C/CS conformer 2, 0.02 kcal/mol
C 0.943 2.320 0.785
C -0.344 2.148 0.493
C -1.212 1.073 1.083
C -1.777 0.197 -0.022
O -2.859 0.452 -0.516
C -0.987 -0.941 -0.537
C 0.219 -1.305 -0.085
C 1.002 -2.428 -0.668
S 2.578 -1.841 -1.364
H 1.521 3.110 0.328
H 1.452 1.679 1.493
H -0.828 2.804 -0.221
H -0.646 0.490 1.808
H -2.070 1.519 1.585
H -1.458 -1.479 -1.352
H 0.700 -0.752 0.712
H 1.299 -3.139 0.103
H 0.432 -2.960 -1.425
H 2.036 -0.947 -2.199

19
C=CCC(=O)/C=C/CS conformer 3, 0.03 kcal/mol
C 3.463 -0.974 1.103
C 2.423 -1.356 0.366
C 1.091 -0.679 0.405
C 0.594 -0.280 -0.973
O 1.194 -0.595 -1.982
C -0.663 0.493 -1.081
C -1.430 0.852 -0.046
C -2.712 1.594 -0.199
S -4.126 0.606 0.382
H 4.408 -1.495 1.052
H 3.398 -0.127 1.774
H 2.518 -2.194 -0.311
H 0.336 -1.344 0.839
H 1.128 0.203 1.047
H -0.943 0.752 -2.096
H -1.156 0.577 0.966
H -2.870 1.906 -1.229
H -2.727 2.480 0.435
H -3.929 -0.421 -0.453

19
C=CCC(=O)/C=C/CS conformer 4, 0.29 kcal/mol
C -0.284 -0.830 -2.878
C 0.243 -1.541 -1.883
C 1.475 -1.149 -1.122
C 1.121 -0.853 0.325
O 1.425 -1.612 1.222
C 0.357 0.398 0.564
C -0.044 0.742 1.792
C -0.834 1.966 2.086
S -2.501 1.548 2.689
H 0.177 0.088 -3.217
H -1.181 -1.153 -3.385
H -0.240 -2.459 -1.565
H 1.918 -0.261 -1.575
H 2.205 -1.957 -1.119
H 0.126 1.021 -0.292
H 0.185 0.079 2.619
H -0.388 2.531 2.904
H -0.906 2.616 1.217
H -2.855 0.826 1.621

## C=CCC(=O)/C=C\CS

- 1: C1-C2-C3-C4 -117°; C2-C3-C4-O5 -102°; C3-C4-C6-C7 165°; C6-C7-C8-S9 93°; C7-C8-S9-H19 -72°, 0.00
- 2: C1-C2-C3-C4 -127°; C2-C3-C4-O5 -4°; C3-C4-C6-C7 164°; C6-C7-C8-S9 93°; C7-C8-S9-H19 -71°, 0.14
- 3: C1-C2-C3-C4 116°; C2-C3-C4-O5 112°; C3-C4-C6-C7 164°; C6-C7-C8-S9 94°; C7-C8-S9-H19 -71°, 0.15
- 4: C1-C2-C3-C4 -114°; C2-C3-C4-O5 118°; C3-C4-C6-C7 162°; C6-C7-C8-S9 94°; C7-C8-S9-H19 -71°, 0.40
- 5: C1-C2-C3-C4 -15°; C2-C3-C4-O5 109°; C3-C4-C6-C7 165°; C6-C7-C8-S9 93°; C7-C8-S9-H19 -72°, 0.95

19
C=CCC(=O)/C=C\CS conformer 1, 0.00 kcal/mol
C -3.157 0.491 -0.894
C -2.124 1.168 -0.396
C -0.785 1.278 -1.065
C 0.281 0.640 -0.191
O 1.028 1.324 0.487
C 0.310 -0.837 -0.176
C 1.331 -1.577 0.282
C 2.621 -1.067 0.831
S 2.541 -0.894 2.643
H -3.087 -0.021 -1.845
H -4.100 0.439 -0.369
H -2.222 1.673 0.558
H -0.817 0.779 -2.035
H -0.507 2.322 -1.201
H -0.566 -1.336 -0.570
H 1.217 -2.655 0.267
H 2.897 -0.107 0.409
H 3.417 -1.786 0.652
H 1.724 0.165 2.613

19
C=CCC(=O)/C=C\CS conformer 2, 0.14 kcal/mol
C -3.225 0.171 -1.776
C -2.265 0.747 -1.055
C -0.808 0.555 -1.319
C -0.022 0.108 -0.101
O -0.542 -0.001 0.994
C 1.408 -0.189 -0.342
C 2.341 -0.297 0.616
C 2.136 -0.106 2.081
S 1.776 -1.690 2.906
H -2.989 -0.488 -2.601
H -4.269 0.341 -1.559
H -2.525 1.389 -0.224
H -0.649 -0.171 -2.120
H -0.346 1.487 -1.663
H 1.703 -0.328 -1.375
H 3.347 -0.557 0.309
H 1.328 0.584 2.297
H 3.053 0.251 2.545
H 0.548 -1.805 2.386

19
C=CCC(=O)/C=C\CS conformer 3, 0.15 kcal/mol
C 0.193 -0.900 3.110
C 0.954 -0.832 2.020
C 0.685 -1.586 0.751
C 0.394 -0.628 -0.391
O 1.166 -0.510 -1.326
C -0.869 0.135 -0.292
C -1.158 1.232 -1.007
C -0.263 1.917 -1.984
S -0.573 1.335 -3.682
H -0.682 -1.537 3.145
H 0.429 -0.329 3.996
H 1.825 -0.186 2.015
H 1.548 -2.183 0.459
H -0.175 -2.243 0.892
H -1.599 -0.234 0.416
H -2.139 1.674 -0.875
H 0.786 1.767 -1.756
H -0.482 2.983 -2.008
H -0.041 0.124 -3.482

19
C=CCC(=O)/C=C\CS conformer 4, 0.40 kcal/mol
C 1.581 2.937 0.387
C 0.888 2.131 -0.414
C -0.543 1.752 -0.168
C -0.684 0.273 0.138
O -1.122 -0.109 1.208
C -0.277 -0.660 -0.936
C 0.006 -1.959 -0.754
C 0.004 -2.692 0.545
S -1.600 -3.505 0.832
H 2.613 3.179 0.181
H 1.131 3.376 1.268
H 1.369 1.702 -1.285
H -1.142 1.966 -1.059
H -0.953 2.308 0.672
H -0.209 -0.248 -1.935
H 0.252 -2.548 -1.630
H 0.214 -2.040 1.385
H 0.731 -3.501 0.520
H -2.261 -2.361 1.044

## C1C[C@@H]2CNC[C@@H]3OCNC[C@@]23CCN1

- 1: differs in other angles, 0.00
- 2: differs in other angles, 3.04
- 3: C2 on C3 equatorial; O8 on C7 equatorial; C11 on C12 equatorial; C13 on C12 axial; C6 on C7 equatorial; C13 on C12 axial; C3 on C12 equatorial, 4.70
- 4: differs in other angles, 5.50
- 5: differs in other angles, 6.03

## C1C[C@@H]2CNC[C@@H]3OCNC[C@]23CCN1

- 1: C2 on C3 equatorial; O8 on C7 equatorial; C11 on C12 axial; C13 on C12 equatorial; C6 on C7 axial; C13 on C12 axial; C3 on C12 equatorial, 0.00
- 2: C2 on C3 equatorial; O8 on C7 equatorial; C11 on C12 axial; C13 on C12 equatorial; C6 on C7 axial; C13 on C12 axial; C3 on C12 equatorial, 1.16
- 3: C2 on C3 equatorial; O8 on C7 equatorial; C11 on C12 axial; C13 on C12 equatorial; C6 on C7 axial; C13 on C12 axial; C3 on C12 equatorial, 1.35
- 4: C2 on C3 equatorial; O8 on C7 equatorial; C11 on C12 axial; C13 on C12 equatorial; C6 on C7 axial; C13 on C12 axial; C3 on C12 equatorial, 1.82
- 5: differs in other angles, 6.51

## C#CC/C=C/[C@@H](OC=C)SC

- 1: C2-C3-C4-C5 1°; C4-C5-C6-O7 -4°; C5-C6-O7-C8 -159°; C6-O7-C8-C9 -4°; C5-C6-S10-C11 -57°, 0.00
- 2: C2-C3-C4-C5 118°; C4-C5-C6-O7 -8°; C5-C6-O7-C8 -160°; C6-O7-C8-C9 -3°; C5-C6-S10-C11 -61°, 0.53
- 3: C2-C3-C4-C5 1°; C4-C5-C6-O7 -9°; C5-C6-O7-C8 -82°; C6-O7-C8-C9 8°; C5-C6-S10-C11 -60°, 0.85
- 4: C2-C3-C4-C5 -124°; C4-C5-C6-O7 -5°; C5-C6-O7-C8 -160°; C6-O7-C8-C9 -4°; C5-C6-S10-C11 -61°, 0.90
- 5: C2-C3-C4-C5 0°; C4-C5-C6-O7 136°; C5-C6-O7-C8 -81°; C6-O7-C8-C9 4°; C5-C6-S10-C11 179°, 1.72

## C#CC/C=C\[C@@H](OC=C)SC

- 1: C2-C3-C4-C5 -91°; C4-C5-C6-O7 155°; C5-C6-O7-C8 -78°; C6-O7-C8-C9 4°; C5-C6-S10-C11 176°, 0.00
- 2: C2-C3-C4-C5 -127°; C4-C5-C6-O7 -27°; C5-C6-O7-C8 -159°; C6-O7-C8-C9 -4°; C5-C6-S10-C11 -60°, 0.32
- 3: C2-C3-C4-C5 138°; C4-C5-C6-O7 159°; C5-C6-O7-C8 -77°; C6-O7-C8-C9 5°; C5-C6-S10-C11 177°, 0.93
- 4: C2-C3-C4-C5 -122°; C4-C5-C6-O7 154°; C5-C6-O7-C8 62°; C6-O7-C8-C9 -165°; C5-C6-S10-C11 178°, 1.15
- 5: C2-C3-C4-C5 145°; C4-C5-C6-O7 47°; C5-C6-O7-C8 56°; C6-O7-C8-C9 -167°; C5-C6-S10-C11 175°, 1.21